**Computed bonds broken and formed (gas phase, 298.15 K, bond dissociation enthalpies in kJ/mol, ±2 kJ/mol)**

O=CCC(CF)CC(F)(F)F + Br (hydrogen bromide) → FCC(Br)CC(F)(F)F + CC=O (acetaldehyde)
Broken: C-C in O=CCC(CF)CC(F)(F)F 343.9, Br-H in Br (hydrogen bromide) 364.7
Formed: C-Br in FCC(Br)CC(F)(F)F 286.7, C-H in CC=O (acetaldehyde) 398.6
ΔH = 708.6 - 685.3 = 23.3 kJ/mol

O=CCC(CF)CCCO + ClCl (chlorine) → Cl (hydrogen chloride) + O=CC(Cl)C(CF)CCCO
Broken: H-C in O=CCC(CF)CCCO 383.1, Cl-Cl in ClCl (chlorine) 242.0
Formed: H-Cl in Cl (hydrogen chloride) 431.1, C-Cl in O=CC(Cl)C(CF)CCCO 301.3
ΔH = 625.1 - 732.4 = -107.3 kJ/mol

O=CCC(Cc1ccccc1)CC1CC1 + Cl (hydrogen chloride) → O=CCC(Cc1ccc(Cl)cc1)CC1CC1 + [H][H] (hydrogen)
Broken: C-H in O=CCC(Cc1ccccc1)CC1CC1 472.4, Cl-H in Cl (hydrogen chloride) 431.1
Formed: C-Cl in O=CCC(Cc1ccc(Cl)cc1)CC1CC1 408.7, H-H in [H][H] (hydrogen) 435.4
ΔH = 903.5 - 844.1 = 59.4 kJ/mol

O=CCC(Cc1ccccc1)Cc1ccco1 + ClCl (chlorine) → ClC(Cc1ccccc1)Cc1ccco1 + O=CCCl
Broken: C-C in O=CCC(Cc1ccccc1)Cc1ccco1 347.7, Cl-Cl in ClCl (chlorine) 242.0
Formed: C-Cl in ClC(Cc1ccccc1)Cc1ccco1 357.1, C-Cl in O=CCCl 312.3
ΔH = 589.7 - 669.4 = -79.7 kJ/mol